Electron affinities of radicals, computed (gas phase, 298.15 K, ±0.5 kcal/mol)

radical,anion,electron affinity (kcal/mol)
[C]#CC(Cl)CO,[C-]#CC(Cl)CO,85.8
C#CC(Cl)C[O],C#CC(Cl)C[O-],56.9
O=C[C](O)C(O)C1CC1,O=C[C-](O)C(O)C1CC1,41.4
[O]C(C=O)C(O)C1CC1,O=CC([O-])C(O)C1CC1,66.7
[O]C(C(O)C=O)C1CC1,O=CC(O)C([O-])C1CC1,68.1
[O]P(=O)(O)OP(=O)(O)OCS,O=P([O-])(O)OP(=O)(O)OCS,122.8
[O]P(=O)(OCS)OP(=O)(O)O,O=P(O)(O)OP(=O)([O-])OCS,130.7
CN(C)COC(=O)[C](N)C(F)(F)F,CN(C)COC(=O)[C-](N)C(F)(F)F,42.1
CN(C)COC(=O)C([NH])C(F)(F)F,CN(C)COC(=O)C([NH-])C(F)(F)F,45.4